Bonds broken and formed (calculated, gas phase, 298.15 K, bond dissociation enthalpies in kcal/mol, ±0.6 kcal/mol)

C=Cc1cc(NC(C)=O)cc(C2CC2)n1 + ClCl (chlorine) -> Cl (hydrogen chloride) + C=Cc1nc(C2CC2)cc(NC(C)=O)c1Cl
Broken: H-C in C=Cc1cc(NC(C)=O)cc(C2CC2)n1 113.2, Cl-Cl in ClCl (chlorine) 57.8
Formed: H-Cl in Cl (hydrogen chloride) 103.0, C-Cl in C=Cc1nc(C2CC2)cc(NC(C)=O)c1Cl 97.7
ΔH = 171.0 - 200.7 = -29.7 kcal/mol